# Computed conformers of N/C=C\[C@@H]1C[C@H]1c1ccncc1 (gas phase, atoms numbered as in the SMILES, hydrogens last, ±0.1 kcal/mol)

conformer	shape	relative energy (kcal/mol)
1	H13-N1-C2-C3 20°; C2-C3-C4-C5 131°; C5-C6-C7-C8 29°	0.00
2	H13-N1-C2-C3 -20°; C2-C3-C4-C5 139°; C5-C6-C7-C8 32°	0.05
3	H13-N1-C2-C3 -22°; C2-C3-C4-C5 -49°; C5-C6-C7-C8 32°	0.92
4	H13-N1-C2-C3 -154°; C2-C3-C4-C5 -55°; C5-C6-C7-C8 122°	2.54